## Calculated deprotonation enthalpies (gas phase, 298.15 K, ±3 kJ/mol)

### CC(=O)NCC(=O)c1cccc(C(F)(F)F)c1

| ion formed | atom | deprotonation enthalpy (kJ/mol) |
| --- | --- | --- |
| CC(=O)N[CH-]C(=O)c1cccc(C(F)(F)F)c1 | C | 1424.1 |
| CC(=O)[N-]CC(=O)c1cccc(C(F)(F)F)c1 | N | 1449.7 |
| [CH2-]C(=O)NCC(=O)c1cccc(C(F)(F)F)c1 | C | 1521.7 |

### CCOC(=O)NCC1CC1

| ion formed | atom | deprotonation enthalpy (kJ/mol) |
| --- | --- | --- |
| CCOC(=O)[N-]CC1CC1 | N | 1503.1 |

### COC(=O)c1cccc(C(=O)NCC(F)(F)F)c1

| ion formed | atom | deprotonation enthalpy (kJ/mol) |
| --- | --- | --- |
| COC(=O)c1cccc(C(=O)[N-]CC(F)(F)F)c1 | N | 1414.2 |